Calculated bond lengths and angles (gas phase, atoms numbered as in the SMILES, hydrogens last):

**C[Si](C)(C)/C=N\Cc1cccs1**

bond	length (Å)
C1-Si2	1.869
Si2-C3	1.868
Si2-C4	1.866
Si2-C5	1.905
C5=N6	1.279
N6-C7	1.455
C7-C8	1.497
C8:C9	1.367
C9:C10	1.423
C10:C11	1.365
C11:S12	1.713
S12:C8	1.719

angle	value (degrees)
C1-Si2-C3	111.2
C1-Si2-C4	109.3
C1-Si2-C5	111.3
C3-Si2-C4	109.6
C3-Si2-C5	110.4
C4-Si2-C5	104.8
Si2-C5-N6	131.3
C5-N6-C7	118.7
N6-C7-C8	110.2
C7-C8-C9	127.7
C7-C8-S12	121.1
C9-C8-S12	111.2
C8-C9-C10	112.9
C9-C10-C11	112.1

**C[Si](C)(C)C/N=C/CC#N**

bond	length (Å)
C1-Si2	1.865
Si2-C3	1.863
Si2-C4	1.867
Si2-C5	1.896
C5-N6	1.449
N6=C7	1.265
C7-C8	1.506
C8-C9	1.464
C9#N10	1.156

angle	value (degrees)
C1-Si2-C3	110.7
C1-Si2-C4	110.6
C1-Si2-C5	108.1
C3-Si2-C4	110.9
C3-Si2-C5	109.1
C4-Si2-C5	107.2
Si2-C5-N6	109.7
C5-N6-C7	117.8
N6-C7-C8	120.2
C7-C8-C9	111.0
C8-C9-N10	178.3

**C[Si](C)(C)C/N=C\CC#N**

bond	length (Å)
C1-Si2	1.866
Si2-C3	1.868
Si2-C4	1.861
Si2-C5	1.897
C5-N6	1.447
N6=C7	1.269
C7-C8	1.521
C8-C9	1.460
C9#N10	1.156

angle	value (degrees)
C1-Si2-C3	110.0
C1-Si2-C4	111.1
C1-Si2-C5	107.6
C3-Si2-C4	110.2
C3-Si2-C5	109.2
C4-Si2-C5	108.7
Si2-C5-N6	109.8
C5-N6-C7	120.3
N6-C7-C8	125.7
C7-C8-C9	111.5
C8-C9-N10	178.4

**C[Si](C)(C)C/N=C/[SiH3]**

bond	length (Å)
C1-Si2	1.868
Si2-C3	1.866
Si2-C4	1.863
Si2-C5	1.894
C5-N6	1.448
N6=C7	1.279
C7-Si8	1.871

angle	value (degrees)
C1-Si2-C3	110.4
C1-Si2-C4	110.8
C1-Si2-C5	107.8
C3-Si2-C4	110.4
C3-Si2-C5	108.3
C4-Si2-C5	109.1
Si2-C5-N6	109.4
C5-N6-C7	118.2
N6-C7-Si8	119.4

**C[Si](C)(C)C/N=C\[SiH3]**

bond	length (Å)
C1-Si2	1.865
Si2-C3	1.868
Si2-C4	1.863
Si2-C5	1.896
C5-N6	1.445
N6=C7	1.280
C7-Si8	1.892

angle	value (degrees)
C1-Si2-C3	110.4
C1-Si2-C4	110.3
C1-Si2-C5	109.3
C3-Si2-C4	110.8
C3-Si2-C5	107.5
C4-Si2-C5	108.5
Si2-C5-N6	109.6
C5-N6-C7	119.2
N6-C7-Si8	127.9

**C[Si](C)(C)C/N=C/c1ccccc1**

bond	length (Å)
C1-Si2	1.867
Si2-C3	1.869
Si2-C4	1.863
Si2-C5	1.893
C5-N6	1.446
N6=C7	1.272
C7-C8	1.469
C8:C9	1.394
C9:C10	1.391
C10:C11	1.389
C11:C12	1.395
C12:C13	1.386
C13:C8	1.398

angle	value (degrees)
C1-Si2-C3	110.3
C1-Si2-C4	110.5
C1-Si2-C5	108.1
C3-Si2-C4	110.6
C3-Si2-C5	107.9
C4-Si2-C5	109.4
Si2-C5-N6	109.6
C5-N6-C7	117.7
N6-C7-C8	122.6
C7-C8-C9	119.2
C7-C8-C13	121.4
C9-C8-C13	119.4
C8-C9-C10	120.5
C9-C10-C11	119.8